## Enthalpies of isomers of C8H16N2O (calculated, gas phase, 298.15 K, from a machine-learned potential, ±0.9 kJ/mol)

isomer,relative enthalpy (kJ/mol)
CC(C)CN(C)/C=C\C(N)=O,23.2
CC(C)CN(C)/C=C/C(N)=O,0.0